Conformers, calculated (gas phase, atoms numbered as in the SMILES, hydrogens last, ±0.4 kJ/mol)

**C#CC[C@H](CC=C)OC(C)=O**

conformer: shape | energy above the lowest (kJ/mol)
1: C2-C3-C4-C5 58°; C3-C4-C5-C6 65°; C4-C5-C6-C7 -117°; C3-C4-O8-C9 -78°; C4-O8-C9-C10 179° | 0.00
2: C2-C3-C4-C5 -62°; C3-C4-C5-C6 -59°; C4-C5-C6-C7 117°; C3-C4-O8-C9 -155°; C4-O8-C9-C10 -180° | 0.90
3: C2-C3-C4-C5 -65°; C3-C4-C5-C6 174°; C4-C5-C6-C7 118°; C3-C4-O8-C9 -84°; C4-O8-C9-C10 -178° | 1.03
4: C2-C3-C4-C5 58°; C3-C4-C5-C6 176°; C4-C5-C6-C7 -120°; C3-C4-O8-C9 -78°; C4-O8-C9-C10 179° | 1.66
5: C2-C3-C4-C5 -175°; C3-C4-C5-C6 70°; C4-C5-C6-C7 -118°; C3-C4-O8-C9 -154°; C4-O8-C9-C10 179° | 1.67

**C#CC[C@H](CCC)OC(C)=O**

1: C2-C3-C4-C5 -65°; C3-C4-C5-C6 176°; C4-C5-C6-C7 -179°; C3-C4-O8-C9 -82°; C4-O8-C9-C10 -179° | 0.00
2: C2-C3-C4-C5 58°; C3-C4-C5-C6 174°; C4-C5-C6-C7 -178°; C3-C4-O8-C9 -79°; C4-O8-C9-C10 179° | 0.88
3: C2-C3-C4-C5 -65°; C3-C4-C5-C6 -180°; C4-C5-C6-C7 -61°; C3-C4-O8-C9 -83°; C4-O8-C9-C10 -179° | 1.27
4: C2-C3-C4-C5 54°; C3-C4-C5-C6 61°; C4-C5-C6-C7 174°; C3-C4-O8-C9 -78°; C4-O8-C9-C10 180° | 1.49
5: C2-C3-C4-C5 59°; C3-C4-C5-C6 179°; C4-C5-C6-C7 -61°; C3-C4-O8-C9 -79°; C4-O8-C9-C10 179° | 2.05

**C#CC[C@H](CN(C)C)OC(C)=O**

1: C2-C3-C4-C5 59°; C3-C4-C5-N6 59°; C4-C5-N6-C7 75°; C3-C4-O9-C10 -78°; C4-O9-C10-C11 178° | 0.00
2: C2-C3-C4-C5 -175°; C3-C4-C5-N6 67°; C4-C5-N6-C7 -159°; C3-C4-O9-C10 -152°; C4-O9-C10-C11 178° | 0.55
3: C2-C3-C4-C5 58°; C3-C4-C5-N6 68°; C4-C5-N6-C7 -155°; C3-C4-O9-C10 -153°; C4-O9-C10-C11 -180° | 1.03
4: C2-C3-C4-C5 -177°; C3-C4-C5-N6 -179°; C4-C5-N6-C7 -73°; C3-C4-O9-C10 -137°; C4-O9-C10-C11 -175° | 1.34
5: C2-C3-C4-C5 57°; C3-C4-C5-N6 171°; C4-C5-N6-C7 161°; C3-C4-O9-C10 -84°; C4-O9-C10-C11 -178° | 3.99

**C#CC[C@H](COC(F)(F)F)OC(C)=O**

1: C2-C3-C4-C5 -63°; C3-C4-C5-O6 -56°; C4-C5-O6-C7 -177°; C5-O6-C7-F8 -179°; C3-C4-O11-C12 -159° | 0.00
2: C2-C3-C4-C5 -62°; C3-C4-C5-O6 -54°; C4-C5-O6-C7 -178°; C5-O6-C7-F8 -59°; C3-C4-O11-C12 -83° | 0.88
3: C2-C3-C4-C5 57°; C3-C4-C5-O6 61°; C4-C5-O6-C7 -179°; C5-O6-C7-F8 60°; C3-C4-O11-C12 -79° | 1.91
4: C2-C3-C4-C5 -172°; C3-C4-C5-O6 -53°; C4-C5-O6-C7 -176°; C5-O6-C7-F8 -179°; C3-C4-O11-C12 -156° | 3.23
5: C2-C3-C4-C5 55°; C3-C4-C5-O6 61°; C4-C5-O6-C7 -179°; C5-O6-C7-F8 -61°; C3-C4-O11-C12 -154° | 3.97

**C#CC[C@H](CP(C)C)OC(C)=O**

1: C2-C3-C4-C5 -175°; C3-C4-C5-P6 73°; C4-C5-P6-C7 179°; C3-C4-O9-C10 -155°; C4-O9-C10-C11 179° | 0.00
2: C2-C3-C4-C5 60°; C3-C4-C5-P6 -178°; C4-C5-P6-C7 -167°; C3-C4-O9-C10 -78°; C4-O9-C10-C11 -180° | 0.33
3: C2-C3-C4-C5 58°; C3-C4-C5-P6 71°; C4-C5-P6-C7 -179°; C3-C4-O9-C10 -156°; C4-O9-C10-C11 -179° | 0.49
4: C2-C3-C4-C5 -62°; C3-C4-C5-P6 -62°; C4-C5-P6-C7 168°; C3-C4-O9-C10 -81°; C4-O9-C10-C11 180° | 0.58
5: C2-C3-C4-C5 -175°; C3-C4-C5-P6 -59°; C4-C5-P6-C7 -82°; C3-C4-O9-C10 -155°; C4-O9-C10-C11 179° | 2.60

**C#CC[C@H](CS)OC(C)=O**

1: C2-C3-C4-C5 -64°; C3-C4-C5-S6 175°; C4-C5-S6-H17 64°; C3-C4-O7-C8 -82°; C4-O7-C8-C9 -178° | 0.00
2: C2-C3-C4-C5 -62°; C3-C4-C5-S6 -59°; C4-C5-S6-H17 -63°; C3-C4-O7-C8 -81°; C4-O7-C8-C9 -180° | 0.02
3: C2-C3-C4-C5 52°; C3-C4-C5-S6 62°; C4-C5-S6-H17 -79°; C3-C4-O7-C8 -78°; C4-O7-C8-C9 179° | 0.23
4: C2-C3-C4-C5 -62°; C3-C4-C5-S6 -58°; C4-C5-S6-H17 -64°; C3-C4-O7-C8 -156°; C4-O7-C8-C9 179° | 0.39
5: C2-C3-C4-C5 56°; C3-C4-C5-S6 66°; C4-C5-S6-H17 71°; C3-C4-O7-C8 -156°; C4-O7-C8-C9 180° | 1.27